Geometry (computed, isolated molecules, Å, at the energy minimum)

C[C@H]1CC[C@H](C=O)C1, C7H12O:

Rotational constants (GHz): 3.360, 1.539, 1.232

20
C7H12O
H -1.1578 -1.5573 -0.7085
H -0.4327 -2.0067 1.5217
H -2.2598 -0.4730 0.1357
H -0.6802 1.3887 -0.1546
C -0.4238 -0.9558 1.2411
C 1.0179 -0.4371 0.9539
C 0.9933 0.1002 -0.4778
C -0.4688 0.4733 -0.7167
H -0.8640 -0.4021 2.0736
H -0.2512 1.5039 -2.6070
O 1.6879 1.7548 1.7168
H -0.6122 -0.2170 -2.7521
H 1.2986 0.2845 3.0233
C -1.2075 -0.6858 -0.0501
H 1.6747 0.9388 -0.6068
H 1.7462 -1.2409 1.0855
C 1.3708 0.6186 1.9701
H 1.2783 -0.6893 -1.1775
C -0.8257 0.6848 -2.1751
H -1.8837 0.9175 -2.2955

C[C@H]1CC[C@@H](C=O)C1, C7H12O:

Rotational constants (GHz): 3.323, 1.525, 1.294

20
C7H12O
H 0.5935 -0.1056 1.6120
H 1.9038 0.6756 0.7343
H 0.3855 2.3950 0.0987
C -0.1039 1.4362 0.2812
C 0.8811 0.3131 0.6463
H 0.4027 -2.4423 0.8568
H 0.9262 -2.8916 -0.7688
C 1.0578 -2.1622 0.0305
H -0.9054 -1.0564 -1.8779
H 1.4019 -0.5028 -1.2770
C 0.7361 -0.7583 -0.4460
H -1.3896 -0.9603 -0.1811
H -1.8329 2.5280 1.1079
H -0.3020 1.3309 -1.8823
C -1.1503 1.6880 1.3373
C -0.6986 -0.5614 -0.9295
C -0.8277 0.9560 -1.0038
O -1.3073 1.0408 2.3435
H 2.0873 -2.2323 0.3816
H -1.8583 1.3094 -1.0637

C[C@H]1CC[C@H](CC#N)C1, C8H13N:

Rotational constants (GHz): 2.558, 1.149, 1.015

22
C8H13N
H -1.5615 -1.4675 0.7270
H 2.8865 0.0340 1.3660
C 0.2675 -0.3513 -0.9474
C -1.0659 0.2440 -0.4805
C -2.2040 0.0429 -1.4628
C 2.0965 1.6479 0.3174
N 1.8408 2.7721 0.2287
H -2.0386 0.0560 1.4804
H 0.2803 0.6643 1.8885
C -1.2680 -0.4241 0.8780
H -1.9852 0.5108 -2.4226
H -3.1318 0.4727 -1.0854
H 3.0585 -0.0552 -0.3828
H -2.3721 -1.0214 -1.6384
H -0.9224 1.3148 -0.3081
H 1.4015 -1.6627 0.3600
C 0.1205 -0.3465 1.5057
H 0.7893 0.3049 -1.6455
H 0.0772 -1.2921 -1.4683
C 2.3728 0.2139 0.4209
H 0.2687 -1.0391 2.3330
C 1.0893 -0.6183 0.3365

C[C@H]1CC[C@@H](CC#N)C1, C8H13N:

Rotational constants (GHz): 2.811, 1.015, 0.959

22
C8H13N
H 1.1901 -1.4434 -0.7697
H 0.0736 -1.4596 -2.1262
H 1.9871 0.5720 -2.7657
H -0.0159 2.0297 0.2841
H 2.6002 0.5444 -1.1122
C 0.1432 0.9553 0.1853
C 0.2673 -1.0051 -1.1557
H 1.9084 2.0270 -1.7737
C -1.0923 0.1340 0.5519
H -2.2546 -0.5697 2.2420
C -0.8792 -1.2279 -0.1496
C 0.4503 0.5137 -1.2427
H -0.6136 -1.9988 0.5744
H -1.7954 -1.5524 -0.6412
H 0.9822 0.6766 0.8315
C 1.8127 0.9413 -1.7550
H -1.9679 0.6226 0.1192
C -1.3586 0.0231 2.0545
H -0.3253 0.9234 -1.8988
H -1.5224 1.0092 2.4901
C -0.2432 -0.6075 2.7631
N 0.6535 -1.1079 3.2942

C[C@H]1CC[C@@H](Cc2ccccc2)C1, C13H18:

Rotational constants (GHz): 1.714, 0.395, 0.360

31
C13H18
C 0.5699 0.8548 -0.1058
H 0.2485 -1.1488 0.7472
C 2.2950 -0.3809 0.9954
C -2.2076 -0.8917 -1.1393
C -1.8289 0.3852 -0.7278
C -4.2291 -0.7583 0.1664
H -0.6676 2.0469 -1.3932
H 3.7164 0.3440 -0.4672
H -1.5651 -1.4430 -1.8141
C -2.6732 1.0813 0.1388
H -5.1557 -1.1974 0.5079
C 3.1420 -1.6315 1.1412
C -3.8630 0.5175 0.5835
H 0.2041 1.3037 0.8241
H 4.0639 -1.4235 1.6852
H 1.8823 2.5995 -0.2686
H 2.6056 -2.4149 1.6770
H -2.3957 2.0770 0.4629
C 1.8898 1.5353 -0.5020
H -0.1806 0.5059 -2.0829
C 3.0018 0.7631 0.2433
H 2.0204 -0.0224 1.9923
C 1.0015 -0.5747 0.2075
C -0.5220 0.9886 -1.1633
C -3.3979 -1.4614 -0.6978
H 2.0263 1.4476 -1.5820
H 1.2195 -1.1029 -0.7292
H 3.5676 1.3994 0.9227
H 3.4146 -2.0214 0.1586
H -3.6766 -2.4512 -1.0316
H -4.5064 1.0742 1.2507

C[C@H]1CC[C@@H](N)C1, C6H13N:

Rotational constants (GHz): 5.085, 1.851, 1.492

20
C6H13N
H 0.2647 -0.4290 1.8588
H -1.9412 -0.3200 1.2154
H -1.7457 1.2455 0.4571
H 0.1457 -1.9870 -0.2564
H 1.5813 -1.7245 -2.1935
C 0.1415 0.3373 1.0893
H 2.0020 -0.4158 0.1936
H 1.5088 1.7130 2.0601
C 0.1831 -1.0663 -0.8561
C 1.0205 -0.0435 -0.1037
C -1.1988 -0.4196 -0.8424
C -1.3058 0.2512 0.5395
N 0.6643 -1.2969 -2.2131
C 0.4813 1.6874 1.6961
H 0.3688 2.4762 0.9502
H 1.1693 0.8202 -0.7583
H 0.0562 -1.9467 -2.6951
H -0.1775 1.9208 2.5330
H -1.2163 0.3276 -1.6375
H -2.0023 -1.1299 -1.0370